# Conformers of CC(C)[C@H]1CC(=O)N([N+](=O)[O-])C1, computed (gas phase, atoms numbered as in the SMILES, hydrogens last, machine-learned potential, ±0.4 kJ/mol)

conformer,shape,ΔE (kJ/mol)
1,C1-C2-C4-C5 -176°; C6-N8-N9-O10 -30°,0.00
2,C1-C2-C4-C5 173°; C6-N8-N9-O10 -163°,5.15
3,C1-C2-C4-C5 -56°; C6-N8-N9-O10 20°,5.40
4,C1-C2-C4-C5 -58°; C6-N8-N9-O10 -31°,6.21
5,C1-C2-C4-C5 -59°; C6-N8-N9-O10 -30°,6.59